Bonds broken and formed, computed (gas phase, 298.15 K, bond dissociation enthalpies in kcal/mol, from a machine-learned potential, ±0.5 kcal/mol)

C=COCc1ccc(N)cc1 + C → C=COCc1ccc(C)cc1 + N: ΔH -1.5 kcal/mol
  broken: C-N in C=COCc1ccc(N)cc1 104.4, C-H in C 104.7
  formed: C-C in C=COCc1ccc(C)cc1 103.4, N-H in N 107.2

O=[N+]([O-])CC(=NO)c1ccccc1 + Cl → O=[N+]([O-])CC(=NO)c1ccc(Cl)cc1 + [H][H]: ΔH 15.0 kcal/mol
  broken: C-H in O=[N+]([O-])CC(=NO)c1ccccc1 113.1, Cl-H in Cl 103.0
  formed: C-Cl in O=[N+]([O-])CC(=NO)c1ccc(Cl)cc1 97.0, H-H in [H][H] 104.1

C#CCCC(C)Br + ClCl → C#CCl + CC(Br)CCCl: ΔH -11.4 kcal/mol
  broken: C-C in C#CCCC(C)Br 125.9, Cl-Cl in ClCl 57.8
  formed: C-Cl in C#CCl 109.6, C-Cl in CC(Br)CCCl 85.5